# Bond lengths and angles (computed, isolated molecules, atoms numbered as in the SMILES, hydrogens last)

## C=CCC(C)(C)C(=O)OC

bond: length (Å)
C1=C2: 1.333
C2-C3: 1.497
C3-C4: 1.543
C4-C5: 1.531
C4-C6: 1.523
C4-C7: 1.520
C7=O8: 1.204
C7-O9: 1.346
O9-C10: 1.430

angle: value (degrees)
C1-C2-C3: 123.7
C2-C3-C4: 113.8
C3-C4-C5: 108.8
C3-C4-C6: 111.3
C3-C4-C7: 109.0
C5-C4-C6: 109.9
C5-C4-C7: 108.8
C6-C4-C7: 109.0
C4-C7-O8: 125.5
C4-C7-O9: 111.6
O8-C7-O9: 122.9
C7-O9-C10: 114.3

## CNC[C@H]1C[C@H]2[C@H]3CS[C@H](Cl)N[C@H]3[C@@](Cl)(C#N)CC[C@H]2N1

bond: length (Å)
C1-N2: 1.452
N2-C3: 1.451
C3-C4: 1.521
C4-C5: 1.519
C5-C6: 1.535
C6-C7: 1.542
C7-C8: 1.532
C8-S9: 1.806
S9-C10: 1.789
C10-Cl11: 1.861
C10-N12: 1.418
N12-C13: 1.462
C13-C14: 1.552
C14-Cl15: 1.810
C14-C16: 1.469
C16#N17: 1.157
C14-C18: 1.535
C18-C19: 1.526
C19-C20: 1.523
C20-N21: 1.472
N21-C4: 1.467
C20-C6: 1.550
C13-C7: 1.537

angle: value (degrees)
C1-N2-C3: 112.1
N2-C3-C4: 111.2
C3-C4-C5: 114.4
C3-C4-N21: 110.6
C5-C4-N21: 102.4
C4-C5-C6: 102.4
C5-C6-C7: 121.2
C5-C6-C20: 103.6
C7-C6-C20: 114.6
C6-C7-C8: 111.9
C6-C7-C13: 119.2
C8-C7-C13: 106.6
C7-C8-S9: 113.3
C8-S9-C10: 97.5

## CNC[C@H]1C[C@H]2[C@@H]3CS[C@@H](Cl)N[C@H]3[C@@](Cl)(C#N)CC[C@H]2N1

bond: length (Å)
C1-N2: 1.456
N2-C3: 1.457
C3-C4: 1.518
C4-C5: 1.527
C5-C6: 1.532
C6-C7: 1.525
C7-C8: 1.533
C8-S9: 1.803
S9-C10: 1.801
C10-Cl11: 1.803
C10-N12: 1.436
N12-C13: 1.460
C13-C14: 1.537
C14-Cl15: 1.812
C14-C16: 1.469
C16#N17: 1.156
C14-C18: 1.532
C18-C19: 1.524
C19-C20: 1.522
C20-N21: 1.471
N21-C4: 1.461
C20-C6: 1.565
C13-C7: 1.553

angle: value (degrees)
C1-N2-C3: 112.0
N2-C3-C4: 111.6
C3-C4-C5: 116.1
C3-C4-N21: 110.7
C5-C4-N21: 104.7
C4-C5-C6: 102.7
C5-C6-C7: 113.8
C5-C6-C20: 103.4
C7-C6-C20: 115.9
C6-C7-C8: 111.6
C6-C7-C13: 112.2
C8-C7-C13: 108.9
C7-C8-S9: 110.8
C8-S9-C10: 95.6

## O=C1O[C@H]([N+](=O)[O-])C[C@H]1CO

bond: length (Å)
O1=C2: 1.190
C2-O3: 1.375
O3-C4: 1.392
C4-N5: 1.519
N5=O6: 1.217
N5-O7: 1.219
C4-C8: 1.525
C8-C9: 1.524
C9-C10: 1.521
C10-O11: 1.415
C9-C2: 1.516

angle: value (degrees)
O1-C2-O3: 121.7
O1-C2-C9: 128.6
O3-C2-C9: 109.6
C2-O3-C4: 110.3
O3-C4-N5: 109.1
O3-C4-C8: 107.1
N5-C4-C8: 108.4
C4-N5-O6: 117.6
C4-N5-O7: 115.8
O6-N5-O7: 126.6
C4-C8-C9: 102.1
C8-C9-C10: 115.5
C8-C9-C2: 102.5
C10-C9-C2: 110.0

## COC(=O)c1[nH]cnc1C[C@]1(B(O)O)CN1

bond: length (Å)
C1-O2: 1.434
O2-C3: 1.351
C3=O4: 1.204
C3-C5: 1.458
C5:N6: 1.380
N6:C7: 1.344
C7:N8: 1.318
N8:C9: 1.375
C9-C10: 1.490
C10-C11: 1.520
C11-B12: 1.571
B12-O13: 1.353
B12-O14: 1.371
C11-C15: 1.494
C15-N16: 1.460
C9:C5: 1.377
N16-C11: 1.486

angle: value (degrees)
C1-O2-C3: 114.1
O2-C3-O4: 123.7
O2-C3-C5: 110.7
O4-C3-C5: 125.6
C3-C5-N6: 122.4
C3-C5-C9: 131.7
N6-C5-C9: 105.8
C5-N6-C7: 107.3
N6-C7-N8: 111.5
C7-N8-C9: 106.3
N8-C9-C10: 121.3
N8-C9-C5: 109.0
C10-C9-C5: 129.7
C9-C10-C11: 113.0